# Calculated torsional energies (gas phase, the rest relaxed at each angle, atoms numbered as in the SMILES, hydrogens last, ±0.4 kJ/mol)

## [C-]#[N+]COC(F)(F)F

C3-O4-C5-F6 angle (degrees),relative energy (kJ/mol)
0,7.6
60,0.0
120,7.6
180,0.0
240,7.6
300,0.0

## O=C[C@@H]1CO1

O1-C2-C3-C4 angle (degrees),relative energy (kJ/mol)
0,13.9
60,11.2
120,26.3
180,7.7
240,2.2
300,17.6